# Isomers, calculated (isolated molecules, 298.15 K)

## C12H12ClNO2 (±1.1 kJ/mol)

{"isomer": "NC(=O)[C@@H]1CC[C@@H](c2ccc(Cl)cc2)C1=O", "relative_enthalpy_kj_per_mol": 0.8}
{"isomer": "NC(=O)[C@@H]1CC[C@H](c2ccc(Cl)cc2)C1=O", "relative_enthalpy_kj_per_mol": 0.0}

## C17H22BN3O3 (±1.4 kJ/mol)

{"isomer": "O=C(N[C@@]12CCC[C@H](B(O)O)CC[C@@H]1c1cc[nH]c12)c1cc[nH]c1", "relative_enthalpy_kj_per_mol": 0.0}
{"isomer": "O=C(N[C@@]12CCC[C@H](B(O)O)CC[C@H]1c1cc[nH]c12)c1cc[nH]c1", "relative_enthalpy_kj_per_mol": 22.9}
{"isomer": "O=C(N[C@@]12CCC[C@@H](B(O)O)CC[C@@H]1c1cc[nH]c12)c1cc[nH]c1", "relative_enthalpy_kj_per_mol": 18.1}
{"isomer": "O=C(N[C@@]12CCC[C@@H](B(O)O)CC[C@H]1c1cc[nH]c12)c1cc[nH]c1", "relative_enthalpy_kj_per_mol": 31.4}

## C9H12O3S (±2 kJ/mol)

{"isomer": "CCOc1cc(O)c(OC)c(S)c1", "relative_enthalpy_kj_per_mol": 44.5}
{"isomer": "C[C@@H](Oc1ccccc1)S(C)(=O)=O", "relative_enthalpy_kj_per_mol": 31.3}
{"isomer": "CS(=O)(=O)c1ccccc1CCO", "relative_enthalpy_kj_per_mol": 10.2}
{"isomer": "Cc1ccc(CO)c(S(C)(=O)=O)c1", "relative_enthalpy_kj_per_mol": 0.0}

## C9H15BO3 (±1 kJ/mol)

{"isomer": "C=CC/C=C/CO[C@@H](C=C)B(O)O", "relative_enthalpy_kj_per_mol": 0.0}
{"isomer": "C=CC/C=C\\CO[C@@H](C=C)B(O)O", "relative_enthalpy_kj_per_mol": 5.7}

## C8H12ClN (±0.8 kJ/mol)

{"isomer": "CC#CCN(C)/C=C\\CCl", "relative_enthalpy_kj_per_mol": 13.6}
{"isomer": "CC#CCN(C)/C=C/CCl", "relative_enthalpy_kj_per_mol": 0.0}

## C6H6N4O4S (±3 kJ/mol)

{"isomer": "CS(=O)(=O)c1nnc(O)c2c(N)noc12", "relative_enthalpy_kj_per_mol": 180.8}
{"isomer": "CC#Cc1noc(S(=O)(=O)NC(N)=O)n1", "relative_enthalpy_kj_per_mol": 203.4}
{"isomer": "CS(=O)(=O)C#CCC(=O)Nc1nnon1", "relative_enthalpy_kj_per_mol": 401.8}
{"isomer": "CS(=O)(=O)C(=O)c1ncnc(C(N)=O)n1", "relative_enthalpy_kj_per_mol": 0.0}